Computed conformers (isolated molecules, atoms numbered as in the SMILES, hydrogens last, ±0.4 kJ/mol):

C=CCOC(=O)/C=C\B(O)O:

| conformer | shape | energy above the lowest (kJ/mol) |
| --- | --- | --- |
| 1 | C1-C2-C3-O4 115°; C2-C3-O4-C5 79°; C3-O4-C5-O6 0°; O4-C5-C7-C8 179°; C7-C8-B9-O10 1°; hydrogen bond O10-H···O6 1.73 Å | 0.00 |
| 2 | C1-C2-C3-O4 118°; C2-C3-O4-C5 80°; C3-O4-C5-O6 0°; O4-C5-C7-C8 -180°; C7-C8-B9-O10 94° | 32.61 |
| 3 | C1-C2-C3-O4 -3°; C2-C3-O4-C5 90°; C3-O4-C5-O6 2°; O4-C5-C7-C8 179°; C7-C8-B9-O10 95° | 34.17 |
| 4 | C1-C2-C3-O4 -120°; C2-C3-O4-C5 -171°; C3-O4-C5-O6 3°; O4-C5-C7-C8 8°; C7-C8-B9-O10 88° | 38.16 |

C=CCOC(=O)/C=C/Br:

| conformer | shape | energy above the lowest (kJ/mol) |
| --- | --- | --- |
| 1 | C1-C2-C3-O4 117°; C2-C3-O4-C5 80°; C3-O4-C5-O6 -1°; O4-C5-C7-C8 -180° | 0.00 |
| 2 | C1-C2-C3-O4 124°; C2-C3-O4-C5 178°; C3-O4-C5-O6 0°; O4-C5-C7-C8 -179° | 0.61 |
| 3 | C1-C2-C3-O4 0°; C2-C3-O4-C5 -180°; C3-O4-C5-O6 0°; O4-C5-C7-C8 180° | 0.95 |
| 4 | C1-C2-C3-O4 -123°; C2-C3-O4-C5 -178°; C3-O4-C5-O6 0°; O4-C5-C7-C8 0° | 2.06 |
| 5 | C1-C2-C3-O4 0°; C2-C3-O4-C5 180°; C3-O4-C5-O6 0°; O4-C5-C7-C8 0° | 2.90 |